**Bond dissociation enthalpies (computed, gas phase, 298.15 K, from a machine-learned potential, ±3 kJ/mol)**

CSCCC12NCCCC1(OCC1CCCC1)NCN2CO

bond: radicals formed; bond dissociation enthalpy (kJ/mol)
C-S: methyl radical ([CH3]) + OCN1CNC2(OCC3CCCC3)CCCNC12CC[S]; 308
C-S: C[S] + [CH2]CC12NCCCC1(OCC1CCCC1)NCN2CO; 301
C-C: [CH2]SC + [CH2]C12NCCCC1(OCC1CCCC1)NCN2CO; 344
C-C: [CH2]CSC + OCN1CNC2(OCC3CCCC3)CCCN[C]12; 335
C-O: CSCCC12NCCC[C]1NCN2CO + [O]CC1CCCC1; 359
C-O: CSCCC12NCCCC1([O])NCN2CO + [CH2]C1CCCC1; 365
C-C: [CH2]OC12CCCNC1(CCSC)N(CO)CN2 + [CH]1CCCC1; 363
C-N: CSCCC12[N]CNC1(OCC1CCCC1)CCCN2 + [CH2]O; 320
C-O: [CH2]N1CNC2(OCC3CCCC3)CCCNC12CCSC + hydroxyl radical ([OH]); 382
C-H: [CH2]SCCC12NCCCC1(OCC1CCCC1)NCN2CO + hydrogen atom ([H]); 387
C-H: CS[CH]CC12NCCCC1(OCC1CCCC1)NCN2CO + hydrogen atom ([H]); 389
C-H: CSC[CH]C12NCCCC1(OCC1CCCC1)NCN2CO + hydrogen atom ([H]); 412
N-H: CSCCC12[N]CCCC1(OCC1CCCC1)NCN2CO + hydrogen atom ([H]); 399
C-H: CSCCC12N[CH]CCC1(OCC1CCCC1)NCN2CO + hydrogen atom ([H]); 385
C-H: CSCCC12NC[CH]CC1(OCC1CCCC1)NCN2CO + hydrogen atom ([H]); 402
C-H: CSCCC12NCC[CH]C1(OCC1CCCC1)NCN2CO + hydrogen atom ([H]); 406
C-H: CSCCC12NCCCC1(O[CH]C1CCCC1)NCN2CO + hydrogen atom ([H]); 396
C-H: CSCCC12NCCCC1(OC[C]1CCCC1)NCN2CO + hydrogen atom ([H]); 397
C-H: CSCCC12NCCCC1(OCC1[CH]CCC1)NCN2CO + hydrogen atom ([H]); 395
C-H: CSCCC12NCCCC1(OCC1C[CH]CC1)NCN2CO + hydrogen atom ([H]); 404
N-H: CSCCC12NCCCC1(OCC1CCCC1)[N]CN2CO + hydrogen atom ([H]); 397
C-H: CSCCC12NCCCC1(OCC1CCCC1)N[CH]N2CO + hydrogen atom ([H]); 375
C-H: CSCCC12NCCCC1(OCC1CCCC1)NCN2[CH]O + hydrogen atom ([H]); 394
O-H: CSCCC12NCCCC1(OCC1CCCC1)NCN2C[O] + hydrogen atom ([H]); 447

CSCOC(=O)C1CC1

C-S: methyl radical ([CH3]) + O=C(OC[S])C1CC1; 305
C-S: C[S] + [CH2]OC(=O)C1CC1; 299
C-O: [CH2]SC + [O]C(=O)C1CC1; 337
C-O: CSC[O] + O=[C]C1CC1; 405
C-C: CSCO[C]=O + [CH]1CC1; 436
C-H: [CH2]SCOC(=O)C1CC1 + hydrogen atom ([H]); 398
C-H: CS[CH]OC(=O)C1CC1 + hydrogen atom ([H]); 393
C-H: CSCOC(=O)[C]1CC1 + hydrogen atom ([H]); 455
C-H: CSCOC(=O)C1[CH]C1 + hydrogen atom ([H]); 463